Computed geometry and vibrations (isolated molecules, Å, at the energy minimum)

**C[S@](=O)/C=C/OCC(C)(C)C, C8H16O2S**

Vibrational wavenumbers, cm⁻¹: 39, 42, 89, 120, 130, 180, 199, 215, 238, 265, 267, 292, 330, 337, 347, 386, 402, 420, 478, 488, 585, 694, 760, 779, 835, 947, 950, 951, 957, 962, 968, 973, 992, 1010, 1066, 1090, 1113, 1213, 1239, 1250, 1263, 1311, 1327, 1329, 1345, 1402, 1404, 1410, 1437, 1453, 1469, 1486, 1492, 1496, 1502, 1513, 1519, 1529, 1662, 2996, 3026, 3030, 3034, 3041, 3045, 3100, 3103, 3104, 3111, 3124, 3128, 3148, 3158, 3206, 3214
Zero-point energy: 145.1 kcal/mol
Entropy at 298.15 K (vibrations below 60 cm^-1 counted as 60): 483.1 J/(mol K)
Rotational constants (GHz): 2.401, 0.344, 0.331

27
C[S@](=O)/C=C/OCC(C)(C)C
H -0.9634 1.2307 -1.6591
H -1.7240 -2.3735 2.6922
H 0.9009 0.2934 2.8598
H 0.7660 -2.7717 2.4017
H 0.5625 -2.7300 0.6491
H -2.4968 -0.9867 1.9236
H 1.0497 0.8692 -4.1879
C -0.3803 -0.1650 0.4625
H 1.7308 -1.6570 1.4269
H 1.9746 1.7444 -0.8332
H -1.9190 -2.3383 0.9400
H -0.6894 1.2813 -4.3654
H -0.8346 0.5495 3.0674
C 0.0539 1.5926 -1.6646
C -0.0616 -0.2092 2.9351
H -0.5972 -0.7596 -0.4316
C -0.3356 -1.0545 1.6944
C 0.7492 -2.1154 1.5312
H 0.5481 2.2552 -5.2058
C 0.3262 1.6711 -4.3159
H -0.0519 -0.8397 3.8245
C 0.9922 1.2982 -0.7579
O 1.9124 3.0856 -2.7633
H -1.1593 0.5973 0.5711
O 0.8783 0.4770 0.2973
C -1.7011 -1.7256 1.8161
S 0.4694 2.7804 -2.9083

**O=[N+]([O-])c1cccc(/C=C\c2ccncc2)c1, C13H10N2O2**

Vibrational wavenumbers, cm⁻¹: 20, 31, 41, 75, 125, 144, 179, 210, 257, 297, 384, 387, 423, 432, 455, 500, 531, 544, 585, 668, 678, 688, 721, 755, 758, 770, 796, 825, 831, 884, 888, 921, 942, 955, 983, 993, 1005, 1007, 1008, 1017, 1090, 1106, 1108, 1118, 1180, 1188, 1229, 1242, 1243, 1274, 1326, 1338, 1360, 1386, 1428, 1442, 1469, 1519, 1530, 1592, 1595, 1623, 1643, 1666, 1688, 3151, 3170, 3173, 3175, 3193, 3196, 3203, 3210, 3220, 3238
Zero-point energy: 128.7 kcal/mol
Entropy at 298.15 K (vibrations below 60 cm^-1 counted as 60): 490.1 J/(mol K)
Rotational constants (GHz): 1.205, 0.225, 0.209

27
O=[N+]([O-])c1cccc(/C=C\c2ccncc2)c1
H 0.7619 -0.9079 1.1664
H -0.4121 1.7140 -0.1297
C 1.7135 1.4476 0.1263
C 1.1640 -0.4153 -1.4868
C 2.5609 2.6492 2.0261
H -0.6331 3.1626 1.8598
C -0.0254 -0.9828 -0.8284
C -1.1090 -1.3804 -1.6115
H 3.7905 1.4904 0.7026
H -3.1935 -2.5425 0.8058
C -1.2122 -1.7375 1.1477
O -4.3428 -2.7896 -1.2693
H 2.8184 0.8285 -1.6341
H 1.4431 -0.8853 -2.4226
C -0.0855 -1.1830 0.5550
O -3.2640 -2.1640 -3.0401
H 3.3843 2.9471 2.6622
C -2.2243 -1.9233 -0.9955
C 0.4571 1.9488 0.4679
N 1.3584 3.1171 2.3679
C -2.3051 -2.1103 0.3744
H -1.0991 -1.2647 -2.6848
C 2.7887 1.8307 0.9268
H -1.2393 -1.8862 2.2171
C 1.9339 0.5942 -1.0533
N -3.3644 -2.3230 -1.8327
C 0.3351 2.7659 1.5827